## Heats of reaction, computed (isolated molecules, 298.15 K, machine-learned potential, ±0.7 kcal/mol)

reaction	type	reaction enthalpy (kcal/mol)	Gibbs energy of reaction (kcal/mol)
Nc1cccc(C(F)(F)F)c1 + C -> Cc1cccc(N)c1 + FC(F)F	exchange of groups with methane	5.9	3.4
Nc1cccc(F)c1 + O[N+](=O)[O-] -> Nc1ccc([N+](=O)[O-])c(F)c1 + O	nitration of the aromatic ring with nitric acid	-25.1	-23.8
Nc1cccc(O)c1 + O[N+](=O)[O-] -> Nc1cc(O)ccc1[N+](=O)[O-] + O	nitration of the aromatic ring with nitric acid	-33.1	-31.6
Nc1cccc(S)c1 + ClCl -> Nc1cc(S)cc(Cl)c1 + Cl	chlorination of the aromatic ring	-29.5	-29.0
Nc1cccc([N+](=O)[O-])c1 + ClCl -> Nc1cc(Cl)cc([N+](=O)[O-])c1 + Cl	chlorination of the aromatic ring	-28.2	-27.7
Nc1cccc([SiH3])c1 + O[N+](=O)[O-] -> Nc1cccc([SiH3])c1[N+](=O)[O-] + O	nitration of the aromatic ring with nitric acid	-34.1	-31.3
O=C(O)Cc1cccc([N+](=O)[O-])c1 + ClCl -> O=C(O)Cc1cc([N+](=O)[O-])ccc1Cl + Cl	chlorination of the aromatic ring	-29.4	-28.7
O=C(O)c1cccc(-c2ccccc2)c1 + O[N+](=O)[O-] -> O=C(O)c1ccc([N+](=O)[O-])c(-c2ccccc2)c1 + O	nitration of the aromatic ring with nitric acid	-24.8	-23.5
O=C(O)c1cccc(-c2ccncc2)c1 + ClCl -> O=C(O)c1cc(-c2ccncc2)ccc1Cl + Cl	chlorination of the aromatic ring	-23.6	-23.1
O=C(O)c1cccc(CCl)c1 + C -> Cc1cccc(CCl)c1 + O=CO	exchange of groups with methane	9.6	6.7
O=C(O)c1cccc(Cc2ccccc2)c1 + O[N+](=O)[O-] -> O=C(O)c1cccc(Cc2ccccc2)c1[N+](=O)[O-] + O	nitration of the aromatic ring with nitric acid	-22.7	-20.8
O=C(O)c1cccc(Cl)c1 + O[N+](=O)[O-] -> O=C(O)c1ccc([N+](=O)[O-])c(Cl)c1 + O	nitration of the aromatic ring with nitric acid	-22.0	-20.8